# Conformers (computed, gas phase, atoms numbered as in the SMILES, hydrogens last, machine-learned potential, ±0.1 kcal/mol)

## OCC[C@H](F)CC1CCC1

conformer: shape | energy above the lowest (kcal/mol)
1: H11-O1-C2-C3 171°; O1-C2-C3-C4 -66°; C2-C3-C4-F5 -64°; C3-C4-C6-C7 -72°; C4-C6-C7-C8 -66° | 0.00
2: H11-O1-C2-C3 43°; O1-C2-C3-C4 -69°; C2-C3-C4-F5 64°; C3-C4-C6-C7 -61°; C4-C6-C7-C8 -62° | 0.33
3: H11-O1-C2-C3 173°; O1-C2-C3-C4 -65°; C2-C3-C4-F5 -66°; C3-C4-C6-C7 57°; C4-C6-C7-C8 -80° | 0.34
4: H11-O1-C2-C3 -70°; O1-C2-C3-C4 -63°; C2-C3-C4-F5 -63°; C3-C4-C6-C7 -179°; C4-C6-C7-C8 -72° | 0.58
5: H11-O1-C2-C3 64°; O1-C2-C3-C4 57°; C2-C3-C4-F5 -172°; C3-C4-C6-C7 -180°; C4-C6-C7-C8 172° | 0.67

## N=C(CC(F)F)OCCC(=O)O

1: N1-C2-C3-C4 -123°; C2-C3-C4-F5 -179°; N1-C2-O7-C8 2°; C2-O7-C8-C9 -81°; O7-C8-C9-C10 -67° | 0.00
2: N1-C2-C3-C4 -123°; C2-C3-C4-F5 180°; N1-C2-O7-C8 -1°; C2-O7-C8-C9 177°; O7-C8-C9-C10 59° | 0.41
3: N1-C2-C3-C4 -120°; C2-C3-C4-F5 -179°; N1-C2-O7-C8 1°; C2-O7-C8-C9 -179°; O7-C8-C9-C10 -178° | 0.64
4: N1-C2-C3-C4 -114°; C2-C3-C4-F5 -78°; N1-C2-O7-C8 8°; C2-O7-C8-C9 73°; O7-C8-C9-C10 44° | 0.85
5: N1-C2-C3-C4 77°; C2-C3-C4-F5 54°; N1-C2-O7-C8 1°; C2-O7-C8-C9 179°; O7-C8-C9-C10 -69° | 1.49

## COC(=O)C[C@]1(C(C)=O)CC[C@@]1(CCO)OC(F)(F)F

1: C1-O2-C3-O4 -2°; O2-C3-C5-C6 -83°; C3-C5-C6-C7 163°; C5-C6-C7-C8 45°; C11-C12-C13-C14 178°; hydrogen bond O15-H···O4 2.10 Å | 0.00
2: C1-O2-C3-O4 -1°; O2-C3-C5-C6 175°; C3-C5-C6-C7 63°; C5-C6-C7-C8 -133°; C11-C12-C13-C14 -18° | 0.20
3: C1-O2-C3-O4 -3°; O2-C3-C5-C6 -178°; C3-C5-C6-C7 -58°; C5-C6-C7-C8 129°; C11-C12-C13-C14 163°; hydrogen bond O15-H···O4 2.24 Å | 0.49
4: C1-O2-C3-O4 -1°; O2-C3-C5-C6 175°; C3-C5-C6-C7 64°; C5-C6-C7-C8 -133°; C11-C12-C13-C14 48° | 0.72
5: C1-O2-C3-O4 -3°; O2-C3-C5-C6 -55°; C3-C5-C6-C7 -59°; C5-C6-C7-C8 54°; C11-C12-C13-C14 73° | 1.89

## CC(C)c1ccc(F)o1

1: C1-C2-C4-C5 118° | 0.00
2: C1-C2-C4-C5 -62° | 1.44

## CN(Cc1ccco1)C(=O)CC(F)F

1: C1-N2-C3-C4 77°; N2-C3-C4-C5 89°; C1-N2-C9-O10 -165°; N2-C9-C11-C12 162°; C9-C11-C12-F13 169° | 0.00
2: C1-N2-C3-C4 -80°; N2-C3-C4-C5 -88°; C1-N2-C9-O10 166°; N2-C9-C11-C12 -164°; C9-C11-C12-F13 -169° | 0.01
3: C1-N2-C3-C4 -86°; N2-C3-C4-C5 -16°; C1-N2-C9-O10 -5°; N2-C9-C11-C12 -157°; C9-C11-C12-F13 72° | 0.05
4: C1-N2-C3-C4 -75°; N2-C3-C4-C5 -93°; C1-N2-C9-O10 171°; N2-C9-C11-C12 171°; C9-C11-C12-F13 -75° | 0.12
5: C1-N2-C3-C4 -77°; N2-C3-C4-C5 -95°; C1-N2-C9-O10 171°; N2-C9-C11-C12 168°; C9-C11-C12-F13 168° | 0.12

## COC[C@](O)(CBr)OC

1: C1-O2-C3-C4 -93°; O2-C3-C4-O5 -43°; C3-C4-O5-H15 35°; C3-C4-C6-Br7 -65°; C3-C4-O8-C9 -180°; hydrogen bond O5-H···O2 2.07 Å | 0.00
2: C1-O2-C3-C4 -179°; O2-C3-C4-O5 52°; C3-C4-O5-H15 -32°; C3-C4-C6-Br7 -67°; C3-C4-O8-C9 179°; hydrogen bond O5-H···O2 2.11 Å | 0.46
3: C1-O2-C3-C4 179°; O2-C3-C4-O5 -178°; C3-C4-O5-H15 -170°; C3-C4-C6-Br7 171°; C3-C4-O8-C9 -53° | 0.53
4: C1-O2-C3-C4 175°; O2-C3-C4-O5 -36°; C3-C4-O5-H15 25°; C3-C4-C6-Br7 -55°; C3-C4-O8-C9 -59°; hydrogen bond O5-H···O2 1.96 Å | 1.73
5: C1-O2-C3-C4 175°; O2-C3-C4-O5 -44°; C3-C4-O5-H15 35°; C3-C4-C6-Br7 62°; C3-C4-O8-C9 -168°; hydrogen bond O5-H···O2 2.04 Å | 1.78